## Bond dissociation enthalpies of COc1ccccc1CNP(C)C (calculated, isolated molecules, 298.15 K, from a machine-learned potential, ±0.6 kcal/mol)

bond: radicals formed, bond dissociation enthalpy (kcal/mol)
C-O: [CH3] + CP(C)NCc1ccccc1[O], 63.2
C-O: C[O] + CP(C)NCc1[c]cccc1, 102.8
C-C: COc1[c]cccc1 + [CH2]NP(C)C, 96.3
C-N: [CH2]c1ccccc1OC + CP(C)[NH], 62.0
N-P: COc1ccccc1C[NH] + C[P]C, 78.9
C-P: COc1ccccc1CN[P]C + [CH3], 71.3
C-H: [CH2]Oc1ccccc1CNP(C)C + [H], 97.7
C-H: COc1[c]cccc1CNP(C)C + [H], 112.2
C-H: COc1c[c]ccc1CNP(C)C + [H], 112.6
C-H: COc1cc[c]cc1CNP(C)C + [H], 113.5
C-H: COc1ccc[c]c1CNP(C)C + [H], 112.8
C-H: COc1ccccc1[CH]NP(C)C + [H], 80.8
N-H: COc1ccccc1C[N]P(C)C + [H], 92.6
C-H: [CH2]P(C)NCc1ccccc1OC + [H], 97.3